**Bond lengths and angles (computed, isolated molecules, atoms numbered as in the SMILES, hydrogens last)**

**O=C(CCO)OCC(F)F**

bond,length (Å)
O1=C2,1.207
C2-C3,1.501
C3-C4,1.519
C4-O5,1.411
C2-O6,1.344
O6-C7,1.426
C7-C8,1.504
C8-F9,1.356
C8-F10,1.353
C3-H11,1.091
C3-H12,1.090
C4-H13,1.093
C4-H14,1.088
O5-H15,0.962
C7-H16,1.088
C7-H17,1.088
C8-H18,1.089

angle,value (degrees)
O1-C2-C3,125.4
O1-C2-O6,122.7
C3-C2-O6,111.9
C2-C3-C4,111.4
C3-C4-O5,112.1
C2-O6-C7,114.6
O6-C7-C8,106.2
C7-C8-F9,108.2
C7-C8-F10,110.2
F9-C8-F10,107.6

**O=C(CCO)OCOC(F)(F)F**

bond,length (Å)
O1=C2,1.209
C2-C3,1.501
C3-C4,1.519
C4-O5,1.412
C2-O6,1.344
O6-C7,1.423
C7-O8,1.401
O8-C9,1.350
C9-F10,1.331
C9-F11,1.316
C9-F12,1.336
C3-H13,1.091
C3-H14,1.091
C4-H15,1.087
C4-H16,1.093
O5-H17,0.962
C7-H18,1.087
C7-H19,1.084

angle,value (degrees)
O1-C2-C3,125.5
O1-C2-O6,122.4
C3-C2-O6,112.1
C2-C3-C4,111.5
C3-C4-O5,112.1
C2-O6-C7,113.9
O6-C7-O8,107.0
C7-O8-C9,115.8
O8-C9-F10,112.7
O8-C9-F11,107.8
O8-C9-F12,111.8
F10-C9-F11,109.0
F10-C9-F12,106.9
F11-C9-F12,108.6

**O=C(CCO)OCOc1ccccc1**

bond,length (Å)
O1=C2,1.204
C2-C3,1.502
C3-C4,1.519
C4-O5,1.411
C2-O6,1.353
O6-C7,1.427
C7-O8,1.387
O8-C9,1.375
C9:C10,1.390
C10:C11,1.394
C11:C12,1.387
C12:C13,1.393
C13:C14,1.386
C14:C9,1.392
C3-H15,1.092
C3-H16,1.091
C4-H17,1.088
C4-H18,1.093
O5-H19,0.962
C7-H20,1.088
C7-H21,1.084
C10-H22,1.079
C11-H23,1.081
C12-H24,1.080
C13-H25,1.081
C14-H26,1.080

angle,value (degrees)
O1-C2-C3,125.2
O1-C2-O6,123.5
C3-C2-O6,111.3
C2-C3-C4,111.7
C3-C4-O5,112.2
C2-O6-C7,115.6
O6-C7-O8,111.7
C7-O8-C9,117.8
O8-C9-C10,124.3
O8-C9-C14,115.1
C10-C9-C14,120.6
C9-C10-C11,119.0
C10-C11-C12,120.9
C11-C12-C13,119.3